Calculated electron affinities of radicals (isolated molecules, 298.15 K, ±2 kJ/mol):

radical                                       anion                                          electron affinity (kJ/mol)
CS[CH]C(=O)CCN                                CS[CH-]C(=O)CCN                                188
CSCC(=O)[CH]CN                                CSCC(=O)[CH-]CN                                206
CSCC(=O)CC[NH]                                CSCC(=O)CC[NH-]                                132
O=C1C=CC=C[C]1c1ccccc1                        O=c1cccc[c-]1-c1ccccc1                         239
CN(C)CC([NH])CN                               CN(C)CC([NH-])CN                               110
CN(C)CC(N)C[NH]                               CN(C)CC(N)C[NH-]                               90
CC(C)(C)c1ccc([N]S(=O)(=O)c2cc(O)ncn2)c(S)c1  CC(C)(C)c1ccc([N-]S(=O)(=O)c2cc(O)ncn2)c(S)c1  322
CC(C)(C)c1ccc(NS(=O)(=O)c2cc([O])ncn2)c(S)c1  CC(C)(C)c1ccc(NS(=O)(=O)c2cc([O-])ncn2)c(S)c1  420
CC(C)(C)c1ccc(NS(=O)(=O)c2cc(O)ncn2)c([S])c1  CC(C)(C)c1ccc(NS(=O)(=O)c2cc(O)ncn2)c([S-])c1  293
[C]#CCC(O)Cc1ccc([N+](=O)[O-])cc1             [C-]#CCC(O)Cc1ccc([N+](=O)[O-])cc1             352
C#CCC([O])Cc1ccc([N+](=O)[O-])cc1             C#CCC([O-])Cc1ccc([N+](=O)[O-])cc1             279
CC(C)c1c(C[NH])cccc1[N+](=O)[O-]              CC(C)c1c(C[NH-])cccc1[N+](=O)[O-]              146
CCC1C[CH]C(=O)C(N)C1                          CCC1C[CH-]C(=O)C(N)C1                          175
CCC1CCC(=O)[C](N)C1                           CCC1CCC(=O)[C-](N)C1                           101
CCC1CCC(=O)C([NH])C1                          CCC1CCC(=O)C([NH-])C1                          135
[O]C(C=CC=O)CCl                               O=CC=CC([O-])CCl                               299